# Conformers, computed (gas phase, atoms numbered as in the SMILES, hydrogens last, from a machine-learned potential, ±0.1 kcal/mol)

## CCO[C@@]1(C#N)CCC[C@H](S(N)(=O)=O)[C@H]1C#N

| conformer | shape | ΔE (kcal/mol) |
| --- | --- | --- |
| 1 | C1-C2-O3-C4 169°; C2-O3-C4-C5 -60°; C9-C10-S11-N12 159°; C10-S11-N12-H30 -132°; O3 on C4 axial; C5 on C4 equatorial; S11 on C10 equatorial; C16 on C15 equatorial | 0.00 |
| 2 | C1-C2-O3-C4 113°; C2-O3-C4-C5 -49°; C9-C10-S11-N12 159°; C10-S11-N12-H30 95°; O3 on C4 axial; C5 on C4 equatorial; S11 on C10 equatorial; C16 on C15 equatorial | 1.29 |
| 3 | C1-C2-O3-C4 -172°; C2-O3-C4-C5 61°; C9-C10-S11-N12 -41°; C10-S11-N12-H30 -100°; O3 on C4 equatorial; C5 on C4 axial; S11 on C10 axial; C16 on C15 axial; hydrogen bond N12-H···N6 2.27 Å | 1.90 |
| 4 | C1-C2-O3-C4 171°; C2-O3-C4-C5 -65°; C9-C10-S11-N12 -41°; C10-S11-N12-H30 -101°; O3 on C4 equatorial; C5 on C4 axial; S11 on C10 axial; C16 on C15 axial; hydrogen bond N12-H···N6 2.28 Å | 2.67 |
| 5 | C1-C2-O3-C4 168°; C2-O3-C4-C5 -58°; C9-C10-S11-N12 58°; C10-S11-N12-H30 -116°; O3 on C4 axial; C5 on C4 equatorial; S11 on C10 equatorial; C16 on C15 equatorial | 3.42 |

## CCO[C@@]1(C#N)c2cc(C)oc2[C@@H]1OC

| conformer | shape | ΔE (kcal/mol) |
| --- | --- | --- |
| 1 | C1-C2-O3-C4 -180°; C2-O3-C4-C5 -70°; C12-C13-O14-C15 -179° | 0.00 |
| 2 | C1-C2-O3-C4 -179°; C2-O3-C4-C5 -68°; C12-C13-O14-C15 -25° | 0.59 |
| 3 | C1-C2-O3-C4 178°; C2-O3-C4-C5 55°; C12-C13-O14-C15 180° | 0.82 |
| 4 | C1-C2-O3-C4 173°; C2-O3-C4-C5 56°; C12-C13-O14-C15 74° | 1.86 |

## CCO[C@@]1(C(=O)[C@@H]2C[C@@H]2C=O)C[C@@H](C(=O)O)CC[C@@H]1NC(C)=O

| conformer | shape | ΔE (kcal/mol) |
| --- | --- | --- |
| 1 | C1-C2-O3-C4 -166°; C2-O3-C4-C5 -168°; O3-C4-C5-O6 -123°; C4-C5-C7-C8 -168°; C8-C9-C10-O11 156°; O3 on C4 equatorial; C5 on C4 axial; C14 on C13 equatorial; N20 on C19 equatorial; hydrogen bond N20-H···O6 2.30 Å | 0.00 |
| 2 | C1-C2-O3-C4 -166°; C2-O3-C4-C5 -168°; O3-C4-C5-O6 -122°; C4-C5-C7-C8 -166°; C8-C9-C10-O11 152°; O3 on C4 equatorial; C5 on C4 axial; C14 on C13 equatorial; N20 on C19 equatorial; hydrogen bond N20-H···O6 2.28 Å | 0.55 |
| 3 | C1-C2-O3-C4 -178°; C2-O3-C4-C5 -55°; O3-C4-C5-O6 -71°; C4-C5-C7-C8 -167°; C8-C9-C10-O11 157°; O3 on C4 equatorial; C5 on C4 axial; C14 on C13 equatorial; N20 on C19 equatorial; hydrogen bond N20-H···O6 2.05 Å | 5.58 |
| 4 | C1-C2-O3-C4 -115°; C2-O3-C4-C5 -71°; O3-C4-C5-O6 178°; C4-C5-C7-C8 -65°; C8-C9-C10-O11 -17°; O3 on C4 equatorial; C5 on C4 axial; C14 on C13 equatorial; N20 on C19 equatorial; hydrogen bond N20-H···O11 2.01 Å | 7.56 |
| 5 | C1-C2-O3-C4 -167°; C2-O3-C4-C5 73°; O3-C4-C5-O6 -3°; C4-C5-C7-C8 -156°; C8-C9-C10-O11 -161°; O3 on C4 equatorial; C5 on C4 axial; C14 on C13 equatorial; N20 on C19 equatorial; hydrogen bond N20-H···O11 2.26 Å | 7.97 |